**Calculated conformers of CP(C)C/C(O)=C\CCl (isolated molecules, atoms numbered as in the SMILES, hydrogens last, ±0.4 kJ/mol)**

conformer: shape, relative energy (kJ/mol)
1: C1-P2-C4-C5 -76°; P2-C4-C5-O6 -56°; C4-C5-O6-H18 20°; C5-C7-C8-Cl9 -95°, 0.00
2: C1-P2-C4-C5 -66°; P2-C4-C5-O6 98°; C4-C5-O6-H18 -179°; C5-C7-C8-Cl9 -96°, 1.92
3: C1-P2-C4-C5 45°; P2-C4-C5-O6 -84°; C4-C5-O6-H18 -179°; C5-C7-C8-Cl9 104°, 2.15
4: C1-P2-C4-C5 -48°; P2-C4-C5-O6 83°; C4-C5-O6-H18 -179°; C5-C7-C8-Cl9 120°, 2.86
5: C1-P2-C4-C5 -75°; P2-C4-C5-O6 -60°; C4-C5-O6-H18 20°; C5-C7-C8-Cl9 98°, 3.59